**Calculated bond dissociation enthalpies of COc1ccc(-c2ncccc2SC)cc1 (gas phase, 298.15 K, from a machine-learned potential, ±0.03 eV)**

bond: radicals formed | bond dissociation enthalpy (eV)
- C-O: methyl radical, [CH3] + CSc1cccnc1-c1ccc([O])cc1 | 2.771
- C-S: COc1ccc(-c2ncccc2[S])cc1 + methyl radical, [CH3] | 2.912
- C-S: COc1ccc(-c2[c]cccn2)cc1 + C[S] | 3.572
- C-H: [CH2]Sc1cccnc1-c1ccc(OC)cc1 + hydrogen atom, [H] | 4.090
- C-H: [CH2]Oc1ccc(-c2ncccc2SC)cc1 + hydrogen atom, [H] | 4.232
- C-O: methoxy radical, C[O] + CSc1cccnc1-c1cc[c]cc1 | 4.429
- C-H: COc1ccc(-c2n[c]ccc2SC)cc1 + hydrogen atom, [H] | 4.641
- C-H: COc1c[c]c(-c2ncccc2SC)cc1 + hydrogen atom, [H] | 4.753
- C-C: COc1cc[c]cc1 + CSc1[c]nccc1 | 4.857
- C-H: COc1[c]cc(-c2ncccc2SC)cc1 + hydrogen atom, [H] | 4.876
- C-H: COc1ccc(-c2ncc[c]c2SC)cc1 + hydrogen atom, [H] | 4.877
- C-H: COc1ccc(-c2nc[c]cc2SC)cc1 + hydrogen atom, [H] | 4.907